**Calculated electron affinities of radicals (isolated molecules, 298.15 K, from a machine-learned potential, ±2 kJ/mol)**

radical: anion; electron affinity (kJ/mol)
NC(=O)[CH]Nc1cccc(C2CC2)c1: NC(=O)[CH-]Nc1cccc(C2CC2)c1; 117
[CH2]C(=O)OC(=C)C=C: C=CC(=C)OC([CH2-])=O; 204
NC(=O)C[N]c1cccc(C2CC2)c1: NC(=O)C[N-]c1cccc(C2CC2)c1; 205
[CH2]C(=O)Nc1nccc(CO)n1: [CH2-]C(=O)Nc1nccc(CO)n1; 208
C=CC(Br)C[O]: C=CC(Br)C[O-]; 238
CC(=O)Nc1nccc(C[O])n1: CC(=O)Nc1nccc(C[O-])n1; 258
CC(=O)[N]c1nccc(CO)n1: CC(=O)[N-]c1nccc(CO)n1; 309
ON=C([S])c1nn[nH]n1: ON=C([S-])c1nn[nH]n1; 315
[NH]C(=O)CNc1cccc(C2CC2)c1: [NH-]C(=O)CNc1cccc(C2CC2)c1; 326
ON=C(S)C1=N[N]N=N1: ON=C(S)c1nn[n-]n1; 439